Calculated isomers of C18H27N3S (isolated molecules, 298.15 K, machine-learned potential, ±1.3 kJ/mol):

isomer                                              relative enthalpy (kJ/mol)
C#CC[C@@](Cc1ccn[nH]1)([C@@H]1CCCC[C@H]1C)N1CCSC1   16.8
C#CC[C@@](Cc1ccn[nH]1)([C@H]1CCCC[C@H]1C)N1CCSC1    9.4
C#CC[C@@](Cc1ccn[nH]1)([C@@H]1CCCC[C@@H]1C)N1CCSC1  8.6
C#CC[C@@](Cc1ccn[nH]1)([C@H]1CCCC[C@@H]1C)N1CCSC1   0.0